**Isomers (computed, gas phase, 298.15 K)**

C12H11F3O2 (±0.3 kcal/mol)

| isomer | relative enthalpy (kcal/mol) |
| --- | --- |
| O=C1[C@H](OC(F)(F)F)CC[C@H]1c1ccccc1 | 0.0 |
| O=C1[C@H](OC(F)(F)F)CC[C@@H]1c1ccccc1 | 0.6 |

C14H15N (±0.2 kcal/mol)

| isomer | relative enthalpy (kcal/mol) |
| --- | --- |
| CC/C=C/[C@H]1C[C@@H]1c1ccc(C#N)cc1 | 0.0 |
| CC/C=C/[C@H]1C[C@H]1c1ccc(C#N)cc1 | 0.3 |
| CC/C=C\[C@H]1C[C@H]1c1ccc(C#N)cc1 | 0.8 |
| CC/C=C\[C@H]1C[C@@H]1c1ccc(C#N)cc1 | 1.3 |

C6H9BrO3 (±0.2 kcal/mol)

| isomer | relative enthalpy (kcal/mol) |
| --- | --- |
| COC(=O)[C@H](Br)C[C@H]1CO1 | 0.0 |
| COC(=O)[C@H](Br)C[C@@H]1CO1 | 0.2 |

C3H3F3N2O2 (±0.5 kcal/mol)

| isomer | relative enthalpy (kcal/mol) |
| --- | --- |
| O=CNC(=O)NC(F)(F)F | 0.0 |
| N=C(CC(F)(F)F)[N+](=O)[O-] | 91.9 |
| O=[N+]([O-])/C=N\CC(F)(F)F | 102.9 |
| O=[N+]([O-])[C@H]1N[C@@H]1C(F)(F)F | 109.7 |

C3H5N5O (±0.4 kcal/mol)

| isomer | relative enthalpy (kcal/mol) |
| --- | --- |
| Cc1nnnn1C(N)=O | 0.0 |
| O=CNNc1nnc[nH]1 | 20.8 |

C12H22OSi (±0.2 kcal/mol)

| isomer | relative enthalpy (kcal/mol) |
| --- | --- |
| C=C/C=C(\C(=O)C(C)(C)C)[Si](C)(C)C | 0.0 |
| C=C/C=C(/C(=O)C(C)(C)C)[Si](C)(C)C | 0.9 |

C11H9N3O3S (±0.8 kcal/mol)

| isomer | relative enthalpy (kcal/mol) |
| --- | --- |
| O=S(=O)(c1cnccn1)c1ccccc1/C=N/O | 0.0 |
| C[S@](=O)c1ccnc(-c2ccc([N+](=O)[O-])cc2)n1 | 14.9 |
| C[S@](=O)c1nccc(-c2ccc([N+](=O)[O-])cc2)n1 | 20.2 |

C6H11N3 (±0.19 kcal/mol)

| isomer | relative enthalpy (kcal/mol) |
| --- | --- |
| C/N=C(/CC#N)CCN | 0.0 |
| C/N=C(\CC#N)CCN | 0.1 |